**Geometry and vibrations, computed (gas phase, Å, at the energy minimum)**

**C1CC[C@@H]2NC[C@@H]3CCCC[C@@H]3C[C@H]2NC1, C14H26N2**

Harmonic vibrations (cm^-1): 46, 61, 98, 131, 150, 206, 232, 252, 266, 293, 308, 314, 343, 363, 381, 397, 433, 458, 480, 522, 555, 558, 610, 626, 689, 718, 757, 774, 818, 837, 844, 865, 876, 901, 922, 941, 954, 969, 986, 998, 1008, 1029, 1050, 1055, 1068, 1088, 1103, 1110, 1119, 1132, 1141, 1153, 1166, 1177, 1183, 1204, 1222, 1244, 1247, 1259, 1273, 1283, 1295, 1308, 1318, 1322, 1329, 1342, 1351, 1360, 1368, 1371, 1377, 1382, 1386, 1390, 1391, 1400, 1408, 1410, 1414, 1421, 1484, 1487, 1489, 1491, 1492, 1495, 1497, 1504, 1506, 1508, 1512, 1516, 2977, 2987, 2991, 3008, 3014, 3016, 3017, 3018, 3021, 3022, 3024, 3026, 3032, 3052, 3056, 3063, 3069, 3070, 3074, 3074, 3077, 3080, 3084, 3090, 3514, 3553
Zero-point energy: 1032.2 kJ/mol
Entropy at 298.15 K (vibrations below 60 cm^-1 counted as 60): 492.2 J/(mol K)
Rotational constants (GHz): 1.080, 0.323, 0.285

42
C14H26N2
N -0.1934 -1.3514 -1.5171
H -1.2893 -0.0380 -2.6878
H 0.8061 -2.4855 -0.1171
H 4.7404 -0.3724 0.3507
H 3.3995 0.2280 2.4257
C -2.1722 -0.0186 -0.7353
H -3.4821 2.4896 1.0264
H 1.7121 -1.6434 2.0844
H -0.8453 -2.1155 -1.4197
H -1.8981 2.6678 -1.5737
C 2.2363 -1.2959 -1.1414
H -0.2648 0.7323 -1.5059
C -1.8292 0.2551 0.7352
H -3.5861 3.1025 -1.3796
H 3.0031 -2.8322 0.1245
H -3.3934 0.8043 -2.3108
H 0.7643 0.4932 0.3743
C -2.5549 2.6682 0.4731
H 2.4295 -0.2403 -1.3608
C 2.9534 -0.1144 1.4891
C 0.6432 -0.5357 0.7182
H -2.7478 0.0670 1.3045
N 1.6424 -0.6814 1.7760
C -1.4699 1.7245 0.9769
H -1.2900 1.8739 2.0439
H -0.5364 1.9801 0.4693
C -0.9442 -0.1090 -1.6527
C 3.9642 -1.0151 0.7741
C 3.3742 -1.9047 -0.3206
H -0.6845 -0.4970 2.3782
H 4.1826 -2.2035 -0.9894
H -4.1569 0.8016 -0.7308
H -2.2683 3.7047 0.6572
C 0.8546 -1.4564 -0.4947
C -0.7649 -0.6899 1.3073
H 2.1780 -1.8040 -2.1033
H -2.6359 -1.0124 -0.7813
C -2.8068 2.4340 -1.0108
H -1.1009 -1.7264 1.1914
H 2.7770 0.7822 0.8924
H 4.4650 -1.6496 1.5090
C -3.2105 0.9835 -1.2489

**C1CC[C@@H]2NC[C@@H]3CCCC[C@H]3C[C@H]2NC1, C14H26N2**

Harmonic vibrations (cm^-1): 51, 72, 89, 134, 166, 200, 225, 257, 287, 302, 305, 331, 356, 374, 385, 394, 444, 457, 472, 507, 514, 554, 598, 625, 704, 760, 789, 811, 827, 836, 841, 867, 893, 908, 917, 934, 958, 978, 987, 992, 1010, 1046, 1057, 1068, 1076, 1095, 1104, 1122, 1126, 1136, 1138, 1156, 1169, 1183, 1209, 1221, 1237, 1245, 1258, 1266, 1271, 1285, 1305, 1306, 1323, 1327, 1333, 1335, 1342, 1356, 1371, 1375, 1380, 1384, 1386, 1392, 1399, 1403, 1408, 1411, 1414, 1423, 1482, 1484, 1487, 1489, 1491, 1494, 1498, 1500, 1507, 1508, 1512, 1530, 2920, 2932, 2974, 2990, 3003, 3007, 3009, 3012, 3013, 3015, 3018, 3019, 3023, 3024, 3055, 3057, 3057, 3060, 3062, 3067, 3070, 3074, 3076, 3077, 3546, 3556
Zero-point energy: 1032.7 kJ/mol
Entropy at 298.15 K (vibrations below 60 cm^-1 counted as 60): 489.6 J/(mol K)
Rotational constants (GHz): 1.190, 0.294, 0.262

42
C14H26N2
C 3.0274 -0.9273 -2.0660
C -0.1555 -1.3568 -0.0909
C -3.6755 -0.1191 2.2074
C 1.1002 -0.5501 -0.4463
C -1.5702 1.0093 -0.8635
H -3.7951 1.4402 0.7177
H 0.7637 0.7399 -2.1321
N -0.2693 1.5338 -0.4588
H -4.2495 0.4246 2.9598
H -0.5285 -0.0130 1.5306
H -4.3858 -0.7469 1.6605
H 0.2075 -2.3065 0.3171
H -0.6835 -1.6136 -1.0129
H 4.0206 -0.2162 -0.2776
C -1.7565 -1.7205 1.8557
H -2.3567 -2.4275 1.2720
H -2.2449 1.8486 -1.0453
H 4.1416 2.1959 -1.0837
C -3.0263 0.8518 1.2250
H 2.0639 -2.2662 -0.8860
H -3.1323 -1.7416 3.5263
N 1.8379 -1.4115 -1.3741
C 2.0849 1.7701 -0.7417
C -2.6386 -1.0133 2.8807
C 3.9203 0.0678 -1.3288
H 2.7255 -0.4660 -3.0114
H 3.2802 1.7084 -2.5267
H -2.0023 -0.3986 3.5246
H 4.9202 0.0222 -1.7656
H -0.2098 2.5112 -0.7011
C -1.1034 -0.7123 0.9147
C 3.3977 1.4913 -1.4608
H -0.9855 -2.3042 2.3645
H 1.6455 -0.3932 0.4982
H -2.3827 1.5567 1.7613
H 1.7911 2.7966 -0.9807
C -2.1846 0.0983 0.2014
H -2.8440 -0.6127 -0.3139
H 3.6012 -1.8146 -2.3345
C 0.8902 0.8577 -1.0430
H -1.4821 0.4657 -1.8120
H 2.2431 1.7417 0.3396

**NC(=O)[C@@H](NCl)C(=O)O, C3H5ClN2O3**

Harmonic vibrations (cm^-1): 63, 74, 111, 190, 256, 334, 336, 423, 432, 497, 554, 601, 624, 700, 732, 774, 856, 916, 936, 1045, 1118, 1155, 1239, 1269, 1332, 1389, 1436, 1484, 1607, 1739, 1835, 3031, 3393, 3471, 3583, 3726
Zero-point energy: 258.8 kJ/mol
Entropy at 298.15 K (vibrations below 60 cm^-1 counted as 60): 393.9 J/(mol K)
Rotational constants (GHz): 1.773, 1.112, 0.757

14
C3H5ClN2O3
H -0.0336 1.9934 1.0917
C -1.0981 0.2555 0.1348
O 0.9126 2.1020 0.8439
H -2.7394 -0.1153 -0.9844
H -1.3158 -1.0503 -1.3952
N -1.7900 -0.3876 -0.8065
Cl 0.6326 -2.7976 0.0279
O -1.5481 1.1543 0.8397
H 1.7522 -1.0509 -0.8082
O 2.4003 0.8650 -0.2529
C 1.3211 0.9902 0.2606
N 0.7594 -1.1983 -0.6387
C 0.3433 -0.1963 0.3289
H 0.4034 -0.5644 1.3584